Geometry and vibrations (calculated, gas phase, Å, at the energy minimum)

CO[C@@H]1C[C@H]2CCNC[C@H]2CO1, C9H17NO2

Frequencies (harmonic, cm-1): 55, 84, 127, 167, 188, 204, 257, 296, 318, 356, 399, 420, 437, 510, 548, 586, 640, 744, 779, 818, 872, 890, 904, 917, 944, 996, 1011, 1020, 1044, 1057, 1091, 1104, 1111, 1152, 1166, 1174, 1186, 1188, 1212, 1219, 1244, 1252, 1280, 1306, 1322, 1332, 1355, 1361, 1374, 1388, 1402, 1406, 1408, 1428, 1439, 1477, 1480, 1484, 1488, 1496, 1502, 1512, 1523, 1531, 2931, 2931, 3010, 3016, 3029, 3034, 3036, 3049, 3066, 3071, 3078, 3085, 3086, 3090, 3108, 3146, 3538
Zero-point energy: 689.6 kJ/mol
Entropy at 298.15 K (vibrations below 60 cm^-1 counted as 60): 430.8 J/(mol K)
Rotational constants (GHz): 2.000, 0.618, 0.564

29
CO[C@@H]1C[C@H]2CCNC[C@H]2CO1 C9H17NO2
N -2.688 -0.917 0.219
C 1.898 0.726 0.494
H 1.908 3.272 -0.243
H -0.693 0.355 1.885
H -3.684 -0.983 0.057
C -0.662 0.390 -0.275
O 0.944 1.443 1.239
H -2.234 -0.036 -1.657
H 1.499 -1.170 1.314
O 2.102 1.278 -0.785
H -0.274 1.076 -1.028
C 0.149 -0.915 -0.358
H -2.542 -2.991 0.377
H 2.824 0.829 1.069
C 2.612 2.595 -0.727
H -2.697 1.083 -0.369
H 0.293 -1.146 -1.417
H -0.062 -3.019 0.063
C -2.039 -2.172 -0.137
H -0.570 -1.968 1.379
C -0.421 1.037 1.076
H -1.017 1.943 1.186
H 2.311 -1.227 -0.243
C -2.138 0.170 -0.579
H 2.784 2.915 -1.751
C 1.521 -0.727 0.316
C -0.587 -2.089 0.294
H 3.558 2.619 -0.178
H -2.095 -2.369 -1.220

CO[C@@H]1C[C@@H]2CCO[C@@H]2C[C@@H](/C=N/[C@@H]2C[C@H](C(C)(C)SC)S2)N1, C17H30N2O2S2

Frequencies (harmonic, cm-1): 13, 18, 25, 36, 46, 53, 79, 83, 114, 123, 147, 151, 175, 179, 206, 231, 237, 242, 245, 252, 278, 282, 294, 306, 322, 326, 338, 358, 360, 376, 427, 455, 465, 490, 531, 558, 581, 600, 610, 637, 640, 683, 700, 720, 729, 733, 751, 812, 852, 862, 885, 897, 913, 949, 949, 955, 967, 973, 974, 977, 989, 996, 999, 1004, 1045, 1048, 1058, 1066, 1092, 1097, 1105, 1126, 1133, 1141, 1148, 1164, 1182, 1185, 1192, 1200, 1209, 1215, 1223, 1229, 1235, 1250, 1253, 1273, 1290, 1294, 1296, 1326, 1331, 1336, 1342, 1349, 1352, 1359, 1364, 1373, 1383, 1388, 1399, 1403, 1416, 1418, 1424, 1473, 1477, 1481, 1487, 1487, 1490, 1492, 1501, 1503, 1507, 1509, 1514, 1521, 1523, 1524, 1729, 2949, 2985, 2993, 2999, 3019, 3027, 3039, 3043, 3048, 3049, 3050, 3051, 3053, 3057, 3074, 3082, 3094, 3099, 3101, 3105, 3110, 3113, 3118, 3123, 3128, 3138, 3140, 3140, 3143, 3558
Zero-point energy: 1212.5 kJ/mol
Entropy at 298.15 K (vibrations below 60 cm^-1 counted as 60): 694.3 J/(mol K)
Rotational constants (GHz): 0.308, 0.131, 0.105

53
CO[C@@H]1C[C@@H]2CCO[C@@H]2C[C@@H](/C=N/[C@@H]2C[C@H](C(C)(C)SC)S2)N1 C17H30N2O2S2
H 4.651 -0.011 1.408
C 3.178 -0.330 -0.129
H -1.100 2.156 0.435
H 4.802 0.550 -1.264
C -0.618 1.455 1.123
H -5.022 -0.413 -0.039
C -1.894 -0.577 -1.532
H -2.099 -3.086 -2.915
H -3.508 -4.149 -3.011
C -3.185 -3.113 -2.930
H 1.132 2.422 1.738
C 3.311 -0.372 -2.497
N -1.293 0.650 1.827
H 0.737 2.063 -0.906
H -1.627 0.479 -1.474
H -3.858 1.083 -2.451
H -3.798 -0.336 -3.491
H 2.878 -0.634 2.822
H 2.838 2.127 5.013
H -2.446 -1.445 1.054
O 2.264 0.527 -2.169
H 1.367 1.433 4.308
C -2.727 0.616 1.733
C 2.450 1.315 4.406
C -4.112 0.023 -2.512
H 2.654 0.363 4.908
S -3.889 -2.504 -1.389
O 3.100 1.380 3.157
S -3.587 1.515 0.356
C 0.882 1.503 1.186
N 1.365 0.316 1.863
H -1.560 -0.947 -2.500
C 1.478 1.633 -0.230
H 2.926 -1.354 0.154
H 3.866 1.453 0.879
H 2.325 2.318 -0.230
H -3.565 -2.564 -3.789
H 2.910 -1.376 -2.680
C -3.945 -0.246 -0.047
H 3.787 -0.011 -3.405
H 1.093 -0.412 -0.752
C -3.402 -0.733 -1.395
H 0.710 0.024 2.575
H -3.128 0.920 2.697
H -5.192 -0.088 -2.431
H -1.354 -1.116 -0.755
C 2.732 0.313 2.287
H -3.955 -1.197 1.934
C 1.922 0.301 -0.798
C 4.202 -0.361 -1.270
C 3.688 0.400 1.104
H 4.871 -1.218 -1.212
C -3.255 -0.742 1.237

CO[C@@H]1C[C@H]2CCO[C@@H]2C[C@H](/C=N\[C@@H]2C[C@H](C(C)(C)SC)S2)N1, C17H30N2O2S2

Frequencies (harmonic, cm-1): 4, 14, 24, 41, 47, 58, 74, 88, 107, 126, 140, 153, 167, 191, 193, 198, 202, 219, 242, 253, 264, 268, 286, 304, 311, 329, 342, 353, 365, 375, 400, 432, 454, 472, 508, 538, 546, 548, 563, 618, 634, 673, 695, 705, 737, 750, 753, 830, 857, 869, 880, 907, 925, 934, 947, 950, 959, 972, 980, 983, 1010, 1017, 1019, 1037, 1042, 1048, 1071, 1082, 1091, 1114, 1121, 1132, 1141, 1144, 1154, 1157, 1163, 1181, 1184, 1185, 1206, 1208, 1223, 1235, 1242, 1254, 1264, 1271, 1286, 1289, 1300, 1323, 1332, 1346, 1351, 1355, 1360, 1370, 1374, 1387, 1392, 1400, 1407, 1408, 1417, 1420, 1438, 1471, 1477, 1482, 1487, 1488, 1489, 1495, 1495, 1496, 1498, 1503, 1507, 1512, 1524, 1537, 1707, 2969, 2982, 3009, 3011, 3020, 3021, 3026, 3038, 3041, 3041, 3042, 3050, 3054, 3059, 3064, 3077, 3089, 3090, 3091, 3099, 3099, 3113, 3116, 3125, 3130, 3130, 3135, 3140, 3149, 3516
Zero-point energy: 1210.6 kJ/mol
Entropy at 298.15 K (vibrations below 60 cm^-1 counted as 60): 702.6 J/(mol K)
Rotational constants (GHz): 0.390, 0.100, 0.094

53
CO[C@@H]1C[C@H]2CCO[C@@H]2C[C@H](/C=N\[C@@H]2C[C@H](C(C)(C)SC)S2)N1 C17H30N2O2S2
O -0.900 -3.547 1.788
H -1.588 -3.804 -2.145
S 0.823 1.353 0.938
H -3.875 -4.591 -2.400
H 0.572 1.409 -1.497
H -2.603 -1.110 -1.222
C -0.103 -2.843 2.725
H -0.804 4.669 3.579
H -2.091 -4.614 0.024
H 3.282 2.176 -0.399
H 0.867 -2.588 2.301
H 0.307 -3.398 -0.689
C 3.551 2.808 2.170
H 4.317 2.841 1.396
C -3.704 -3.529 -2.234
H 3.983 3.216 3.084
C 1.542 3.010 0.621
H -4.499 -3.145 -1.592
C -2.259 -3.545 -0.116
C -0.203 4.503 2.688
H 3.271 1.771 2.345
N 0.075 -2.589 -0.125
C 2.341 3.640 1.756
H -0.605 -1.924 3.042
C -1.148 -2.802 0.624
C -3.630 -2.730 -3.521
H 0.002 5.467 2.228
H -0.274 -0.571 -0.252
C 0.119 -1.355 -0.902
C 2.786 5.035 1.328
C -0.701 -1.359 -2.199
N 2.156 0.068 -1.203
C -2.347 -3.228 -1.604
H -0.760 3.866 2.005
H 0.026 -3.497 3.582
O -2.860 -1.567 -3.211
H -0.255 -2.051 -2.920
H 3.374 5.504 2.115
H -0.671 -0.364 -2.650
H -3.128 -3.298 -4.310
H 2.156 -1.916 -1.528
C 2.270 2.497 -0.633
H 3.402 4.968 0.428
H -1.497 -1.800 0.908
C -2.150 -1.759 -1.984
H -4.601 -2.407 -3.891
H 1.934 5.677 1.103
C 1.413 1.243 -0.821
H -3.207 -3.309 0.372
H 2.292 3.180 -1.481
C 1.560 -1.055 -1.226
S 1.305 3.702 3.263
H 0.736 3.690 0.342

CO[C@@H]1C[C@@H]2CCOC[C@@]21C(=O)c1ccc2ccccc2c1, C19H20O3

Frequencies (harmonic, cm-1): 18, 44, 64, 82, 86, 107, 133, 158, 170, 186, 199, 205, 218, 254, 308, 335, 350, 375, 397, 405, 466, 476, 481, 486, 500, 520, 525, 570, 595, 628, 641, 667, 706, 743, 773, 782, 784, 798, 826, 842, 868, 882, 905, 925, 942, 957, 966, 974, 978, 994, 998, 1006, 1028, 1033, 1038, 1071, 1105, 1111, 1133, 1148, 1154, 1161, 1165, 1178, 1187, 1190, 1214, 1214, 1226, 1243, 1256, 1265, 1270, 1286, 1287, 1300, 1322, 1363, 1368, 1382, 1388, 1393, 1395, 1415, 1421, 1426, 1470, 1477, 1481, 1494, 1501, 1504, 1506, 1516, 1517, 1552, 1616, 1640, 1673, 1722, 2980, 2994, 3004, 3020, 3037, 3063, 3065, 3088, 3093, 3111, 3116, 3128, 3145, 3175, 3176, 3180, 3191, 3193, 3206, 3207
Zero-point energy: 922.8 kJ/mol
Entropy at 298.15 K (vibrations below 60 cm^-1 counted as 60): 577.1 J/(mol K)
Rotational constants (GHz): 0.591, 0.161, 0.142

42
CO[C@@H]1C[C@@H]2CCOC[C@@]21C(=O)c1ccc2ccccc2c1 C19H20O3
O -0.240 2.401 -0.406
C 1.577 -1.904 -1.366
H 1.583 -1.121 3.653
H -2.937 3.043 0.897
C -1.550 1.843 1.982
C -2.115 -0.250 0.659
H 0.609 -2.609 3.699
C 2.127 -1.440 -2.585
H 2.275 1.407 -4.476
H -4.813 1.525 0.903
C 0.595 0.267 -0.954
C 3.426 -1.792 -4.598
C 1.898 -0.094 -2.972
C -0.217 0.212 2.320
H -2.377 -0.894 1.505
H 3.623 -0.081 -5.907
H -2.038 0.319 3.496
H 0.778 0.672 2.361
H -3.385 2.801 2.588
C -2.966 2.311 1.706
C -1.215 0.975 3.214
H 0.945 1.769 -2.413
H 0.039 -1.148 4.536
H 3.072 -3.303 -3.133
O -3.261 0.440 0.210
C 0.567 -1.524 3.656
H 0.434 -1.452 0.366
C -0.207 1.218 -0.123
C 1.127 0.739 -2.134
H -0.830 1.482 4.096
C 2.453 0.379 -4.189
C 2.901 -2.276 -3.428
C -3.857 1.162 1.274
C 3.201 -0.449 -4.983
H -0.865 2.688 1.931
H 4.017 -2.436 -5.234
C -0.993 0.715 1.072
H -1.797 -0.889 -0.162
H -4.053 0.476 2.109
H 1.757 -2.929 -1.068
C 0.829 -1.077 -0.568
O -0.115 -1.178 2.467

CO[C@@H]1C[C@@H]2CCOC[C@]21C(=O)c1ccc2ccccc2c1, C19H20O3

Frequencies (harmonic, cm-1): 22, 55, 74, 77, 110, 120, 139, 149, 184, 196, 206, 231, 238, 284, 299, 317, 355, 385, 397, 424, 437, 471, 480, 490, 514, 519, 526, 556, 587, 625, 636, 662, 681, 746, 774, 781, 787, 807, 821, 835, 843, 877, 892, 928, 939, 955, 964, 969, 973, 986, 998, 1010, 1022, 1035, 1039, 1073, 1081, 1126, 1138, 1147, 1158, 1161, 1176, 1180, 1186, 1189, 1196, 1204, 1223, 1237, 1251, 1260, 1274, 1276, 1288, 1299, 1317, 1346, 1352, 1372, 1385, 1388, 1393, 1405, 1420, 1447, 1469, 1480, 1493, 1498, 1501, 1503, 1504, 1510, 1516, 1548, 1617, 1641, 1675, 1733, 2974, 2981, 2985, 2997, 3004, 3054, 3067, 3080, 3113, 3129, 3139, 3147, 3151, 3174, 3176, 3179, 3188, 3193, 3206, 3210
Zero-point energy: 922.4 kJ/mol
Entropy at 298.15 K (vibrations below 60 cm^-1 counted as 60): 570.3 J/(mol K)
Rotational constants (GHz): 0.545, 0.179, 0.155

42
CO[C@@H]1C[C@@H]2CCOC[C@]21C(=O)c1ccc2ccccc2c1 C19H20O3
C 0.612 0.540 -3.422
C -0.214 -0.806 1.561
H -1.727 -2.359 1.913
C 0.987 1.636 -2.602
H -4.012 -2.311 1.150
H 1.240 -1.734 0.171
H -0.831 -1.430 -1.050
C 1.645 2.745 -3.190
C -1.792 -0.449 2.999
C 1.915 2.764 -4.534
C 2.122 -0.607 3.137
C 1.542 1.672 -5.350
C 0.693 1.592 -1.220
O -0.369 1.595 1.372
C 0.882 0.135 3.656
H 0.967 2.424 -0.585
C -1.687 -1.285 1.686
O 2.126 -0.816 1.725
C 0.905 0.586 -4.807
C -0.046 -0.565 -2.828
C -0.305 -0.592 -1.484
H 1.010 -2.576 1.722
O -2.520 -0.980 0.606
C -0.271 -0.660 3.091
H -0.148 -1.683 3.471
H -2.057 0.579 2.767
H 2.417 3.614 -4.975
H 0.901 0.128 4.747
H 3.034 -0.051 3.343
H 1.930 3.576 -2.559
C -0.195 0.532 0.811
H -0.346 -1.394 -3.457
C -3.873 -1.255 0.901
C 1.040 -1.597 1.230
H 1.762 1.697 -6.408
C 0.068 0.502 -0.662
H 2.190 -1.582 3.637
H -4.451 -1.014 0.014
H 0.619 -0.251 -5.430
H -2.408 -0.841 3.805
H 0.869 1.165 3.309
H -4.224 -0.646 1.738

CO[C@@H]1C[C@H]2CCOC[C@@]21C(=O)c1ccc2ccccc2c1, C19H20O3

Frequencies (harmonic, cm-1): 28, 44, 60, 87, 111, 121, 135, 156, 177, 190, 211, 221, 238, 284, 314, 327, 360, 376, 396, 402, 424, 451, 477, 487, 510, 518, 523, 544, 605, 634, 642, 681, 723, 746, 771, 782, 789, 812, 839, 843, 853, 880, 889, 916, 933, 957, 961, 972, 975, 988, 995, 999, 1004, 1031, 1038, 1059, 1085, 1112, 1135, 1147, 1161, 1168, 1170, 1176, 1185, 1192, 1194, 1214, 1229, 1236, 1241, 1254, 1275, 1286, 1293, 1301, 1325, 1347, 1353, 1372, 1383, 1390, 1396, 1404, 1422, 1442, 1471, 1480, 1485, 1492, 1500, 1502, 1502, 1512, 1517, 1546, 1621, 1642, 1676, 1729, 2984, 3004, 3007, 3012, 3025, 3051, 3066, 3078, 3113, 3130, 3140, 3143, 3144, 3172, 3174, 3178, 3179, 3194, 3206, 3212
Zero-point energy: 922.7 kJ/mol
Entropy at 298.15 K (vibrations below 60 cm^-1 counted as 60): 571.4 J/(mol K)
Rotational constants (GHz): 0.518, 0.182, 0.158

42
CO[C@@H]1C[C@H]2CCOC[C@@]21C(=O)c1ccc2ccccc2c1 C19H20O3
O -1.887 2.163 0.551
H 3.605 3.214 -0.486
H 2.032 -4.279 -0.170
C -1.884 -2.635 -1.941
H -3.525 1.261 1.444
H -1.046 -0.424 -0.676
C 2.540 3.124 -0.286
H -2.550 -1.788 -2.043
C -0.150 -4.812 -1.675
C -1.303 -4.931 -2.408
H 0.261 3.471 0.761
H -3.086 -3.937 -3.123
C 2.259 3.015 1.221
H 0.558 0.892 -1.678
C 0.427 1.409 0.475
H -1.335 0.445 1.538
H 0.264 1.533 3.101
C -0.183 2.214 2.381
C 0.788 -1.130 0.181
H 2.036 4.016 -0.679
C 0.717 1.715 -0.987
O 2.116 1.989 -1.041
H 0.131 2.581 -1.309
C -2.180 -3.831 -2.543
C 1.655 -2.242 0.328
H -3.788 2.837 0.661
H -0.754 2.986 2.894
C -3.102 2.255 1.268
C -0.699 -2.486 -1.180
H 0.523 -5.653 -1.570
C 1.363 -3.434 -0.274
C 1.153 0.135 0.895
H -1.546 -5.869 -2.888
C 0.180 -3.590 -1.042
C -0.924 1.420 1.256
H -2.961 2.752 2.230
H 2.548 -2.117 0.924
C 0.792 2.665 1.278
O 1.958 0.099 1.804
C -0.365 -1.258 -0.559
H 2.480 3.977 1.687
H 2.879 2.249 1.677